Isomers, computed (isolated molecules, 298.15 K):

C6H11BO3 (±0.8 kJ/mol):

| isomer | ΔH relative to the lowest isomer listed (kJ/mol) |
| --- | --- |
| C=CO[C@H](/C=C/C)B(O)O | 0.0 |
| C=CO[C@H](/C=C\C)B(O)O | 8.5 |

C10H15NO2 (±2 kJ/mol):

| isomer | ΔH relative to the lowest isomer listed (kJ/mol) |
| --- | --- |
| CC(C)(C)Cc1cc[nH]c1C(=O)O | 0.0 |
| C=C[C@H]1C[C@@H](NC(C)=O)CCC1=O | 82.6 |
| COCC[C@](N)(O)c1ccccc1 | 118.8 |
| CC(C)CN(C=O)Cc1ccco1 | 131.4 |
| COC(C)(OC)c1ccc(N)cc1 | 136.5 |
| COc1ccc([C@H](N)CCO)cc1 | 140.9 |
| CC(=O)CCC(=O)/N=C/C1CCC1 | 183.9 |
| CC(=O)C/C=N/C(=O)CC1CCC1 | 198.5 |
| COc1cc(OC)cc(N(C)C)c1 | 214.2 |
| CC#CCC(=O)N(C)CCC(C)=O | 222.5 |
| C=CC/C=C/CO[C@H](C=C)C(N)=O | 256.3 |
| CC#C/C=N\OC(=O)CC(C)(C)C | 361.1 |

C3H5FN2O (±0.7 kJ/mol):

| isomer | ΔH relative to the lowest isomer listed (kJ/mol) |
| --- | --- |
| N/C=N\C(=O)CF | 0.0 |
| N/C=N/C(=O)CF | 6.1 |

C16H26N4O2 (±1.3 kJ/mol):

| isomer | ΔH relative to the lowest isomer listed (kJ/mol) |
| --- | --- |
| O=C([C@H](CCO)c1nn[nH]n1)[C@]12CCCCC[C@H]1CCCC2 | 0.0 |
| O=C([C@H](CCO)c1nn[nH]n1)[C@@]12CCCCC[C@@H]1CCCC2 | 1.5 |
| O=C([C@H](CCO)c1nn[nH]n1)[C@@]12CCCCC[C@H]1CCCC2 | 3.5 |
| O=C([C@H](CCO)c1nn[nH]n1)[C@]12CCCCC[C@@H]1CCCC2 | 10.0 |

C12H11NO4S (±1.2 kJ/mol):

| isomer | ΔH relative to the lowest isomer listed (kJ/mol) |
| --- | --- |
| C=C/C=C(\C(=O)c1ccc([N+](=O)[O-])cc1)[S@](C)=O | 0.0 |
| C=C/C=C(/C(=O)c1ccc([N+](=O)[O-])cc1)[S@](C)=O | 12.0 |

C10H11N2OP (±1 kJ/mol):

| isomer | ΔH relative to the lowest isomer listed (kJ/mol) |
| --- | --- |
| CP(C)c1cc(/C=N/O)ccc1C#N | 0.0 |
| CP(C)c1cc(/C=N\O)ccc1C#N | 9.8 |

C6H9Br2NOS (±0.9 kJ/mol):

| isomer | ΔH relative to the lowest isomer listed (kJ/mol) |
| --- | --- |
| NC(=O)[C@H]1CCS[C@H](Br)[C@@H]1Br | 0.0 |
| NC(=O)[C@H]1CCS[C@H](Br)[C@H]1Br | 6.3 |
| NC(=O)[C@H]1CCS[C@@H](Br)[C@@H]1Br | 9.5 |
| NC(=O)[C@H]1CCS[C@@H](Br)[C@H]1Br | 15.0 |

C5H7ClO (±1.4 kJ/mol):

| isomer | ΔH relative to the lowest isomer listed (kJ/mol) |
| --- | --- |
| C=C(C)CC(=O)Cl | 0.0 |
| C/C=C/C(=O)CCl | 31.8 |
| C=CC(=O)CCCl | 32.4 |
| O=C1CC[C@H]1CCl | 46.5 |
| O=CC/C=C/CCl | 58.6 |
| C#CC[C@H](O)CCl | 138.3 |
| C=CCO/C=C\Cl | 145.6 |
| OCC=C=CCCl | 155.6 |